# Reaction enthalpies from bond strengths, calculated (isolated molecules, 298.15 K, bond dissociation enthalpies in kJ/mol, from a machine-learned potential, ±1.9 kJ/mol)

CC(N)CC=O + ClCl -> NC(CCl)CC=O + Cl
Broken: C-H in CC(N)CC=O 428, Cl-Cl in ClCl 242
Formed: C-Cl in NC(CCl)CC=O 359, H-Cl in Cl 431
ΔH = 670 - 790 = -120 kJ/mol

CC(O)CC=O + N -> NC=O + CC(C)O
Broken: C-C in CC(O)CC=O 361, N-H in N 449
Formed: C-N in NC=O 416, C-H in CC(C)O 428
ΔH = 810 - 844 = -34 kJ/mol